# Computed conformers (isolated molecules, atoms numbered as in the SMILES, hydrogens last, from a machine-learned potential, ±0.1 kcal/mol)

## C=Cc1cccc(C(=O)CSC)c1

| conformer | shape | ΔE (kcal/mol) |
| --- | --- | --- |
| 1 | C1-C2-C3-C4 -163°; C6-C7-C8-O9 11°; C7-C8-C10-S11 -81°; C8-C10-S11-C12 -65° | 0.00 |
| 2 | C1-C2-C3-C4 -2°; C6-C7-C8-O9 175°; C7-C8-C10-S11 81°; C8-C10-S11-C12 66° | 0.04 |
| 3 | C1-C2-C3-C4 -4°; C6-C7-C8-O9 -174°; C7-C8-C10-S11 -81°; C8-C10-S11-C12 -67° | 0.04 |
| 4 | C1-C2-C3-C4 -11°; C6-C7-C8-O9 -7°; C7-C8-C10-S11 81°; C8-C10-S11-C12 66° | 0.11 |
| 5 | C1-C2-C3-C4 -2°; C6-C7-C8-O9 6°; C7-C8-C10-S11 -81°; C8-C10-S11-C12 -66° | 0.12 |

## CC(=O)CC(=O)c1cccc(C(C)(C)C)c1

| conformer | shape | ΔE (kcal/mol) |
| --- | --- | --- |
| 1 | C1-C2-C4-C5 -74°; C2-C4-C5-O6 96°; C4-C5-C7-C8 -172°; C10-C11-C12-C13 1° | 0.00 |
| 2 | C1-C2-C4-C5 -72°; C2-C4-C5-O6 97°; C4-C5-C7-C8 -173°; C10-C11-C12-C13 60° | 0.25 |
| 3 | C1-C2-C4-C5 75°; C2-C4-C5-O6 -92°; C4-C5-C7-C8 -12°; C10-C11-C12-C13 1° | 0.59 |
| 4 | C1-C2-C4-C5 61°; C2-C4-C5-O6 -101°; C4-C5-C7-C8 -5°; C10-C11-C12-C13 0° | 0.75 |

## CC(=O)CC(=O)c1cccc(C2CC2)c1

| conformer | shape | ΔE (kcal/mol) |
| --- | --- | --- |
| 1 | C1-C2-C4-C5 -76°; C2-C4-C5-O6 95°; C4-C5-C7-C8 -170°; C10-C11-C12-C13 -89° | 0.00 |
| 2 | C1-C2-C4-C5 -77°; C2-C4-C5-O6 93°; C4-C5-C7-C8 -172°; C10-C11-C12-C13 -152° | 0.04 |
| 3 | C1-C2-C4-C5 75°; C2-C4-C5-O6 -94°; C4-C5-C7-C8 -10°; C10-C11-C12-C13 134° | 0.59 |
| 4 | C1-C2-C4-C5 -64°; C2-C4-C5-O6 100°; C4-C5-C7-C8 -174°; C10-C11-C12-C13 54° | 0.70 |
| 5 | C1-C2-C4-C5 72°; C2-C4-C5-O6 1°; C4-C5-C7-C8 178°; C10-C11-C12-C13 -146° | 0.76 |

## CC(=O)CC(=O)c1cccc(S(C)(=O)=O)c1

| conformer | shape | ΔE (kcal/mol) |
| --- | --- | --- |
| 1 | C1-C2-C4-C5 83°; C2-C4-C5-O6 -97°; C4-C5-C7-C8 -180°; C10-C11-S12-C13 108° | 0.00 |
| 2 | C1-C2-C4-C5 79°; C2-C4-C5-O6 -91°; C4-C5-C7-C8 -13°; C10-C11-S12-C13 -93° | 0.90 |
| 3 | C1-C2-C4-C5 -169°; C2-C4-C5-O6 104°; C4-C5-C7-C8 -174°; C10-C11-S12-C13 -90° | 1.00 |

## CC(=O)NCC(=O)c1cccc(C(C)(C)C)c1

| conformer | shape | ΔE (kcal/mol) |
| --- | --- | --- |
| 1 | C1-C2-N4-C5 178°; C2-N4-C5-C6 -179°; N4-C5-C6-O7 -1°; C5-C6-C8-C9 -1°; C11-C12-C13-C14 -180° | 0.00 |
| 2 | C1-C2-N4-C5 178°; C2-N4-C5-C6 -177°; N4-C5-C6-O7 -1°; C5-C6-C8-C9 2°; C11-C12-C13-C14 178° | 0.02 |
| 3 | C1-C2-N4-C5 178°; C2-N4-C5-C6 -177°; N4-C5-C6-O7 0°; C5-C6-C8-C9 1°; C11-C12-C13-C14 121° | 0.05 |
| 4 | C1-C2-N4-C5 177°; C2-N4-C5-C6 -173°; N4-C5-C6-O7 -1°; C5-C6-C8-C9 180°; C11-C12-C13-C14 180° | 0.12 |

## CC(=O)NCC(=O)c1cccc(C(N)=O)c1

| conformer | shape | ΔE (kcal/mol) |
| --- | --- | --- |
| 1 | C1-C2-N4-C5 179°; C2-N4-C5-C6 -113°; N4-C5-C6-O7 -110°; C5-C6-C8-C9 -167°; C11-C12-C13-N14 168°; hydrogen bond N14-H···O3 2.14 Å | 0.00 |
| 2 | C1-C2-N4-C5 -179°; C2-N4-C5-C6 -177°; N4-C5-C6-O7 1°; C5-C6-C8-C9 -1°; C11-C12-C13-N14 -166° | 2.04 |
| 3 | C1-C2-N4-C5 -177°; C2-N4-C5-C6 175°; N4-C5-C6-O7 0°; C5-C6-C8-C9 179°; C11-C12-C13-N14 -20° | 2.66 |
| 4 | C1-C2-N4-C5 -180°; C2-N4-C5-C6 179°; N4-C5-C6-O7 1°; C5-C6-C8-C9 -3°; C11-C12-C13-N14 -22° | 3.18 |